**Computed effects of one substituent (isolated molecules, 298.15 K, machine-learned potential, ±2 kJ/mol)**

Bond dissociation enthalpy:

substituent,molecule,product,bond dissociation enthalpy (kJ/mol)
aminomethyl,NCNC(=O)NB(O)O,NC[N]C(=O)NB(O)O + [H],440.6
methoxy,CONC(=O)NB(O)O,CO[N]C(=O)NB(O)O + [H],365.6
trifluoromethyl,O=C(NB(O)O)NC(F)(F)F,O=C([N]C(F)(F)F)NB(O)O + [H],470.7
cyano,N#CNC(=O)NB(O)O,N#C[N]C(=O)NB(O)O + [H],424.4
H,NC(=O)NB(O)O,[NH]C(=O)NB(O)O + [H],461.4
isopropyl,CC(C)NC(=O)NB(O)O,CC(C)[N]C(=O)NB(O)O + [H],445.4
fluoro,O=C(NF)NB(O)O,O=C([N]F)NB(O)O + [H],394.3

Deprotonation enthalpy:

substituent,molecule,product,deprotonation enthalpy (kJ/mol)
trifluoromethoxy,C#CCOC(F)(F)F,[C-]#CCOC(F)(F)F,1533.1
dimethylamino,C#CCN(C)C,[C-]#CCN(C)C,1576.6
4-chlorophenyl,C#CCc1ccc(Cl)cc1,[C-]#CCc1ccc(Cl)cc1,1555.6
4-pyridyl,C#CCc1ccncc1,[C-]#CCc1ccncc1,1564.4
propynyl,C#CCC#CC,[C-]#CCC#CC,1585.3
trifluoromethyl,C#CCC(F)(F)F,[C-]#CCC(F)(F)F,1552.6
2-hydroxyethyl,C#CCCCO,[C-]#CCCCO,1553.4
chloromethyl,C#CCCCl,[C-]#CCCCl,1561.3
ethyl,C#CCCC,[C-]#CCCC,1594.3
dimethylphosphino,C#CCP(C)C,[C-]#CCP(C)C,1569.5
aminomethyl,C#CCCN,[C-]#CCCN,1577.3
methylthio,C#CCSC,[C-]#CCSC,1562.5
bromo,C#CCBr,[C-]#CCBr,1538.8
4-methylphenyl,C#CCc1ccc(C)cc1,[C-]#CCc1ccc(C)cc1,1585.6
2-thienyl,C#CCc1cccs1,[C-]#CCc1cccs1,1569.4
hydroxymethyl,C#CCCO,[C-]#CCCO,1559.5
cyano,C#CCC#N,[C-]#CCC#N,1539.0
tert-butyl,C#CCC(C)(C)C,[C-]#CCC(C)(C)C,1587.1
hydroxy,C#CCO,[C-]#CCO,1558.2
chloro,C#CCCl,[C-]#CCCl,1546.3
dihydroxyboryl,C#CCB(O)O,[C-]#CCB(O)O,1559.8
4-methoxyphenyl,C#CCc1ccc(OC)cc1,[C-]#CCc1ccc(OC)cc1,1571.7
carbamoyl,C#CCC(N)=O,[C-]#CCC(N)=O,1537.8
acetamido,C#CCNC(C)=O,[C-]#CCNC(C)=O,1547.4
isopropenyl,C#CCC(=C)C,[C-]#CCC(=C)C,1585.2
isopropyl,C#CCC(C)C,[C-]#CCC(C)C,1590.6
silyl,C#CC[SiH3],[C-]#CC[SiH3],1581.1
cyanomethyl,C#CCCC#N,[C-]#CCCC#N,1548.3
oxiranyl,C#CCC1CO1,[C-]#CCC1CO1,1573.0
benzyl,C#CCCc1ccccc1,[C-]#CCCc1ccccc1,1580.1
acetoxy,C#CCOC(C)=O,[C-]#CCOC(C)=O,1553.0
2-furyl,C#CCc1ccco1,[C-]#CCc1ccco1,1564.0
amino,C#CCN,[C-]#CCN,1580.0
fluoro,C#CCF,[C-]#CCF,1554.6
propargyl,C#CCCC#C,[C-]#CCCC#C,1577.3
carboxymethyl,C#CCCC(=O)O,[C-]#CCCC(=O)O,1520.4
methoxy,C#CCOC,[C-]#CCOC,1567.7
carboxy,C#CCC(=O)O,[C-]#CCC(=O)O,1508.5
methoxycarbonyl,C#CCC(=O)OC,[C-]#CCC(=O)OC,1570.1
methoxymethyl,C#CCCOC,[C-]#CCCOC,1586.1

substituent,molecule,product,deprotonation enthalpy (kJ/mol)
hydroxy,CC#CCC(O)OC(C)=O,[CH2-]C(=O)OC(O)CC#CC,1514.5
methyl,CC#CCC(C)OC(C)=O,[CH2-]C(=O)OC(C)CC#CC,1546.0
trifluoromethoxy,CC#CCC(OC(C)=O)OC(F)(F)F,[CH2-]C(=O)OC(CC#CC)OC(F)(F)F,1502.1
acetyl,CC#CCC(OC(C)=O)C(C)=O,[CH2-]C(=O)OC(CC#CC)C(C)=O,1516.5
methoxy,CC#CCC(OC)OC(C)=O,[CH2-]C(=O)OC(CC#CC)OC,1532.1
H,CC#CCCOC(C)=O,[CH2-]C(=O)OCCC#CC,1545.9
chloro,CC#CCC(Cl)OC(C)=O,[CH2-]C(=O)OC(Cl)CC#CC,1507.0